Enthalpies of homolysis, computed (isolated molecules, 298.15 K, some bonds left out, ±1.8 kJ/mol):

**CCCC(CN)CO**

bond	radicals formed	enthalpy of homolysis (kJ/mol)
C-C	CCC[CH]CO + [CH2]N	350.8
C-N	[CH2]C(CO)CCC + [NH2]	367.5
C-C	[CH2]C + [CH2]C(CN)CO	367.6
C-C	CCC[CH]CN + [CH2]O	367.7
C-C	[CH3] + [CH2]CC(CN)CO	372.3
C-C	[CH2]CC + NC[CH]CO	373.3
C-H	CCCC([CH]N)CO + [H]	390.2
C-H	CCCC([CH]O)CN + [H]	390.6
C-O	[CH2]C(CN)CCC + [OH]	404.5
C-H	CC[CH]C(CN)CO + [H]	412.1
C-H	C[CH]CC(CN)CO + [H]	412.4
C-H	CCC[C](CN)CO + [H]	412.8
N-H	CCCC(C[NH])CO + [H]	419.7
C-H	[CH2]CCC(CN)CO + [H]	424.5
O-H	CCCC(CN)C[O] + [H]	445.4

**C#CC1CC1OC**

bond	radicals formed	enthalpy of homolysis (kJ/mol)
C-O	C#CC1[CH]C1 + C[O]	402.2
C-H	C#CC1CC1O[CH2] + [H]	406.5
C-H	C#C[C]1CC1OC + [H]	418.5
C-H	C#CC1C[C]1OC + [H]	430.8
C-H	C#CC1[CH]C1OC + [H]	458.5
C-H	[C]#CC1CC1OC + [H]	545.1
C-C	[C]#C + COC1[CH]C1	564.5

**CS(=O)C[SiH2]CN**

bond	radicals formed	enthalpy of homolysis (kJ/mol)
C-S	[CH3] + NC[SiH2]C[S]=O	227.9
C-S	C[S]=O + [CH2][SiH2]CN	231.9
C-Si	CS(=O)C[SiH2] + [CH2]N	336.4
C-N	[CH2][SiH2]CS(C)=O + [NH2]	343.4
C-H	CS(=O)C[SiH2][CH]N + [H]	347.1
C-Si	[CH2]S(C)=O + NC[SiH2]	385.2
Si-H	CS(=O)C[SiH]CN + [H]	386.2
N-H	CS(=O)C[SiH2]C[NH] + [H]	404.2
C-H	CS(=O)[CH][SiH2]CN + [H]	407.7
C-H	[CH2]S(=O)C[SiH2]CN + [H]	423.0

**COCC(N)CBr**

bond	radicals formed	enthalpy of homolysis (kJ/mol)
C-Br	[CH2]C(N)COC + [Br]	300.8
C-C	[CH2]OC + N[CH]CBr	313.9
C-C	COC[CH]N + [CH2]Br	350.6
C-O	[CH3] + NC(C[O])CBr	351.6
C-H	COC[C](N)CBr + [H]	354.7
C-N	COC[CH]CBr + [NH2]	355.2
C-O	C[O] + [CH2]C(N)CBr	364.0
C-H	CO[CH]C(N)CBr + [H]	401.2
C-H	[CH2]OCC(N)CBr + [H]	405.1
C-H	COCC(N)[CH]Br + [H]	415.9
N-H	COCC([NH])CBr + [H]	425.4

**NCC1(Br)CCC1**

bond	radicals formed	enthalpy of homolysis (kJ/mol)
C-Br	NC[C]1CCC1 + [Br]	311.2
C-C	[CH2]N + Br[C]1CCC1	350.1
C-N	[NH2] + [CH2]C1(Br)CCC1	357.8
C-H	N[CH]C1(Br)CCC1 + [H]	370.8
C-H	NCC1(Br)[CH]CC1 + [H]	414.5
C-H	NCC1(Br)C[CH]C1 + [H]	420.7
N-H	[NH]CC1(Br)CCC1 + [H]	422.0

**CS(=O)C#CCF**

bond	radicals formed	enthalpy of homolysis (kJ/mol)
C-S	[CH3] + O=[S]C#CCF	212.4
C-S	C[S]=O + [C]#CCF	339.1
C-H	CS(=O)C#C[CH]F + [H]	369.1
C-F	[CH2]C#CS(C)=O + [F]	401.1
C-H	[CH2]S(=O)C#CCF + [H]	431.9
C-C	[C]#CS(C)=O + [CH2]F	492.1